Isomers, calculated (isolated molecules, 298.15 K)

**C11H12BN8O3P (±0.015 eV)**

isomer: enthalpy above the lowest of these (eV)
C[P@@](C/N=C\c1cnccn1)N(B(O)O)C(=O)C#Cc1nn[nH]n1: 0.038
C[P@@](C/N=C/c1cnccn1)N(B(O)O)C(=O)C#Cc1nn[nH]n1: 0.000

**C12H12FN3O (±0.012 eV)**

CC(C)(F)c1ccc(/C=N\O)c2cnncc12: 0.087
CC(C)(F)c1ccc(/C=N/O)c2cnncc12: 0.000

**C10H8ClF3O2 (±0.03 eV)**

O=C(COC(F)(F)F)Cc1ccc(Cl)cc1: 0.441
O=C(CC(F)(F)F)[C@@H](O)c1ccc(Cl)cc1: 0.325
O=C(Cc1ccc(Cl)cc1)OCC(F)(F)F: 0.000

**C5H6FNO (±0.016 eV)**

NC(=O)C=C=CCF: 0.566
COc1cc(F)c[nH]1: 0.452
NC(=O)C1=C[C@@H](F)C1: 0.363
N#CCC/C(O)=C/F: 0.261
C=C(/C=C/F)C(N)=O: 0.000

**C15H19ClO (±0.012 eV)**

C=C[C@@H](CCl)C[C@@H](C=C)c1ccc(OC)cc1: 0.007
C=C[C@@H](CCl)C[C@H](C=C)c1ccc(OC)cc1: 0.000

**C9H16O2 (±0.009 eV)**

CC(=O)O[C@@H]1CC[C@@H]1C(C)C: 0.088
CC(=O)O[C@@H]1CC[C@H]1C(C)C: 0.000

**C5H5BrO3 (±0.008 eV)**

O=C[C@@H]1C[C@@H](Br)C(=O)O1: 0.017
O=C[C@@H]1C[C@H](Br)C(=O)O1: 0.000

**C8H10N2O3S (±0.01 eV)**

Cc1c(/C=N/OCO)csc1C(N)=O: 0.015
Cc1c(/C=N\OCO)csc1C(N)=O: 0.000